## Computed reaction energies (gas phase, 298.15 K, ±0.02 eV)

reaction,type,reaction enthalpy (eV),ΔG (eV)
N#CCCN + ClCl (chlorine) ⇌ N#CC(Cl)CN + Cl (hydrogen chloride),chlorination of a saturated carbon,-1.075,-1.049
N#CCCN + ClCl (chlorine) ⇌ N#CCC(N)Cl + Cl (hydrogen chloride),chlorination of a saturated carbon,-1.460,-1.430
N#CCCN + C (methane) ⇌ CCC#N + CN (methylamine),exchange of groups with methane,0.218,0.134
N#CCCN + O (water) ⇌ NCCC(N)=O,addition of water to the C≡N bond,-0.805,-0.303
C1CC(C2CCO2)C1 + [H][H] (hydrogen) ⇌ CCCCC1CCO1,opening of the four-membered ring with hydrogen,-1.453,-1.158
C1CC(C2CCO2)C1 + ClCl (chlorine) ⇌ ClC1(C2CCO2)CCC1 + Cl (hydrogen chloride),chlorination of a saturated carbon,-1.467,-1.427
C1CC(C2CCO2)C1 + ClCl (chlorine) ⇌ ClC1(C2CCC2)CCO1 + Cl (hydrogen chloride),chlorination of a saturated carbon,-1.572,-1.536
C1CC(C2CCO2)C1 + [H][H] (hydrogen) ⇌ CCC(C)C1CCO1,opening of the four-membered ring with hydrogen,-1.521,-1.204
OC1Cc2ccccc21 ⇌ C1=Cc2ccccc21 + O (water),loss of water,1.335,0.866
OC1Cc2ccccc21 + O[N+](=O)[O-] (nitric acid) ⇌ O=[N+]([O-])c1ccc2c(c1)CC2O + O (water),nitration of the aromatic ring with nitric acid,-1.322,-1.264
OC1Cc2ccccc21 + ClCl (chlorine) ⇌ OC1Cc2c(Cl)cccc21 + Cl (hydrogen chloride),chlorination of the aromatic ring,-1.293,-1.275
OC1Cc2ccccc21 + ClCl (chlorine) ⇌ OC1Cc2cc(Cl)ccc21 + Cl (hydrogen chloride),chlorination of the aromatic ring,-1.273,-1.253
O=C(C=CO)CS + [H][H] (hydrogen) ⇌ O=C(CS)CCO,hydrogenation of the C=C bond,-0.715,-0.360
O=C(C=CO)CS + Cl (hydrogen chloride) ⇌ O=C(CS)C(Cl)CO,addition of hydrogen chloride to the C=C bond,0.056,0.507
O=C(C=CO)CS + O (water) ⇌ O=C(CS)CC(O)O,addition of water to the C=C bond,-0.264,0.209
O=C(C=CO)CS + CN (methylamine) ⇌ CN=C(C=CO)CS + O (water),imine formation with methylamine,-0.030,0.013